# Computed bond dissociation enthalpy by substituent (gas phase, 298.15 K, machine-learned potential, ±0.5 kcal/mol)

substituent: molecule; product; bond dissociation enthalpy (kcal/mol)
tert-butyl: CC(C)(C)c1cccc(CCC(F)(F)F)c1; CC(C)(C)c1c[c]cc(CCC(F)(F)F)c1 + [H]; 112.4
methoxy: COc1cccc(CCC(F)(F)F)c1; COc1c[c]cc(CCC(F)(F)F)c1 + [H]; 112.5
isopropyl: CC(C)c1cccc(CCC(F)(F)F)c1; CC(C)c1c[c]cc(CCC(F)(F)F)c1 + [H]; 112.5
methylthio: CSc1cccc(CCC(F)(F)F)c1; CSc1c[c]cc(CCC(F)(F)F)c1 + [H]; 112.5
amino: Nc1cccc(CCC(F)(F)F)c1; Nc1c[c]cc(CCC(F)(F)F)c1 + [H]; 112.5
cyclopropyl: FC(F)(F)CCc1cccc(C2CC2)c1; FC(F)(F)CCc1c[c]cc(C2CC2)c1 + [H]; 112.5
ethyl: CCc1cccc(CCC(F)(F)F)c1; CCc1c[c]cc(CCC(F)(F)F)c1 + [H]; 112.6
methyl: Cc1cccc(CCC(F)(F)F)c1; Cc1c[c]cc(CCC(F)(F)F)c1 + [H]; 112.6
phenyl: FC(F)(F)CCc1cccc(-c2ccccc2)c1; FC(F)(F)CCc1c[c]cc(-c2ccccc2)c1 + [H]; 112.7
H: FC(F)(F)CCc1ccccc1; FC(F)(F)CCc1c[c]ccc1 + [H]; 112.7
acetamido: CC(=O)Nc1cccc(CCC(F)(F)F)c1; CC(=O)Nc1c[c]cc(CCC(F)(F)F)c1 + [H]; 112.9
bromo: FC(F)(F)CCc1cccc(Br)c1; FC(F)(F)CCc1c[c]cc(Br)c1 + [H]; 112.9
chloro: FC(F)(F)CCc1cccc(Cl)c1; FC(F)(F)CCc1c[c]cc(Cl)c1 + [H]; 113.0
ethynyl: C#Cc1cccc(CCC(F)(F)F)c1; C#Cc1c[c]cc(CCC(F)(F)F)c1 + [H]; 113.0
methoxycarbonyl: COC(=O)c1cccc(CCC(F)(F)F)c1; COC(=O)c1c[c]cc(CCC(F)(F)F)c1 + [H]; 113.0
acetoxy: CC(=O)Oc1cccc(CCC(F)(F)F)c1; CC(=O)Oc1c[c]cc(CCC(F)(F)F)c1 + [H]; 113.0
fluoro: Fc1cccc(CCC(F)(F)F)c1; Fc1c[c]cc(CCC(F)(F)F)c1 + [H]; 113.1
carboxy: O=C(O)c1cccc(CCC(F)(F)F)c1; O=C(O)c1c[c]cc(CCC(F)(F)F)c1 + [H]; 113.1
methylsulfonyl: CS(=O)(=O)c1cccc(CCC(F)(F)F)c1; CS(=O)(=O)c1c[c]cc(CCC(F)(F)F)c1 + [H]; 113.2
nitro: O=[N+]([O-])c1cccc(CCC(F)(F)F)c1; O=[N+]([O-])c1c[c]cc(CCC(F)(F)F)c1 + [H]; 113.6

silyl: C#CCC(N)[SiH3]; C#CCC([NH])[SiH3] + [H]; 97.0
H: C#CCCN; C#CCC[NH] + [H]; 100.3
benzyl: C#CCC(N)Cc1ccccc1; C#CCC([NH])Cc1ccccc1 + [H]; 101.1
methoxymethyl: C#CCC(N)COC; C#CCC([NH])COC + [H]; 101.1
propargyl: C#CCC(N)CC#C; C#CCC([NH])CC#C + [H]; 101.2
carboxymethyl: C#CCC(N)CC(=O)O; C#CCC([NH])CC(=O)O + [H]; 101.4
methoxy: C#CCC(N)OC; C#CCC([NH])OC + [H]; 101.4
formyl: C#CCC(N)C=O; C#CCC([NH])C=O + [H]; 101.4
mercapto: C#CCC(N)S; C#CCC([NH])S + [H]; 101.6
4-(trifluoromethyl)phenyl: C#CCC(N)c1ccc(C(F)(F)F)cc1; C#CCC([NH])c1ccc(C(F)(F)F)cc1 + [H]; 101.7
2-hydroxyethyl: C#CCC(N)CCO; C#CCC([NH])CCO + [H]; 101.9
methoxycarbonyl: C#CCC(N)C(=O)OC; C#CCC([NH])C(=O)OC + [H]; 102.2
hydroxymethyl: C#CCC(N)CO; C#CCC([NH])CO + [H]; 102.8
cyano: C#CCC(N)C#N; C#CCC([NH])C#N + [H]; 103.3
fluoro: C#CCC(N)F; C#CCC([NH])F + [H]; 105.0